Computed conformers (isolated molecules, atoms numbered as in the SMILES, hydrogens last, ±0.4 kJ/mol):

**CC(=O)OC1CCNCC1**

conformer: shape | ΔE (kJ/mol)
1: C1-C2-O4-C5 -179°; C2-O4-C5-C6 -158°; O4 on C5 equatorial | 0.00
2: C1-C2-O4-C5 179°; C2-O4-C5-C6 158°; O4 on C5 equatorial | 2.48
3: C1-C2-O4-C5 180°; C2-O4-C5-C6 -64°; O4 on C5 equatorial | 12.93
4: C1-C2-O4-C5 -180°; C2-O4-C5-C6 -64°; O4 on C5 equatorial | 13.35
5: C1-C2-O4-C5 -180°; C2-O4-C5-C6 -160° | 27.74

**CC(=O)ON1CCC(C(C)(C)C)CC1**

1: C1-C2-O4-N5 176°; C2-O4-N5-C6 88°; C7-C8-C9-C10 -64°; O4 on N5 equatorial; C9 on C8 equatorial | 0.00
2: C1-C2-O4-N5 0°; C2-O4-N5-C6 126°; C7-C8-C9-C10 60°; O4 on N5 equatorial; C9 on C8 equatorial | 5.60
3: C1-C2-O4-N5 178°; C2-O4-N5-C6 121°; C7-C8-C9-C10 62°; O4 on N5 axial; C9 on C8 equatorial | 10.43
4: C1-C2-O4-N5 -180°; C2-O4-N5-C6 -63°; C7-C8-C9-C10 -62°; O4 on N5 equatorial; C9 on C8 equatorial | 12.91

**CC(=O)ON1CCC(C2CC2)CC1**

1: C1-C2-O4-N5 180°; C2-O4-N5-C6 -121°; C7-C8-C9-C10 -83°; O4 on N5 equatorial; C9 on C8 equatorial | 0.00
2: C1-C2-O4-N5 1°; C2-O4-N5-C6 -122°; C7-C8-C9-C10 -154°; O4 on N5 equatorial; C9 on C8 equatorial | 2.22
3: C1-C2-O4-N5 180°; C2-O4-N5-C6 123°; C7-C8-C9-C10 -151°; O4 on N5 equatorial; C9 on C8 equatorial | 6.67
4: C1-C2-O4-N5 180°; C2-O4-N5-C6 121°; C7-C8-C9-C10 -83°; O4 on N5 axial; C9 on C8 equatorial | 7.18
5: C1-C2-O4-N5 -1°; C2-O4-N5-C6 -122°; C7-C8-C9-C10 83°; O4 on N5 axial; C9 on C8 equatorial | 7.27

**CC(=O)ON1CCC(C=O)CC1**

1: C1-C2-O4-N5 177°; C2-O4-N5-C6 -156°; C7-C8-C9-O10 -2°; O4 on N5 equatorial; C9 on C8 equatorial | 0.00
2: C1-C2-O4-N5 -178°; C2-O4-N5-C6 -86°; C7-C8-C9-O10 -132°; O4 on N5 equatorial; C9 on C8 axial | 0.07
3: C1-C2-O4-N5 0°; C2-O4-N5-C6 -122°; C7-C8-C9-O10 124°; O4 on N5 equatorial; C9 on C8 equatorial | 6.41
4: C1-C2-O4-N5 0°; C2-O4-N5-C6 -124°; C7-C8-C9-O10 -132°; O4 on N5 equatorial; C9 on C8 axial | 8.12
5: C1-C2-O4-N5 0°; C2-O4-N5-C6 -122°; C7-C8-C9-O10 -119°; O4 on N5 equatorial; C9 on C8 equatorial | 8.97